## Calculated deprotonation enthalpies of OCC1CCCC(Br)C1 (gas phase, 298.15 K, ±0.5 kcal/mol)

{"ion_formed": "[O-]CC1CCCC(Br)C1", "atom": "O", "deprotonation_enthalpy_kcal_per_mol": 368.6}